Conformers of CP(C)[C@@]1(C(F)(F)F)OCC[C@H](Sc2cn[nH]c2F)CO1 (calculated, isolated molecules, atoms numbered as in the SMILES, hydrogens last, machine-learned potential, ±0.4 kJ/mol)

conformer	shape	energy above the lowest (kJ/mol)
1	C1-P2-C4-C5 69°; P2-C4-C5-F6 -54°; C11-C12-S13-C14 -62°; C12-S13-C14-C15 96°	0.0
2	C1-P2-C4-C5 69°; P2-C4-C5-F6 67°; C11-C12-S13-C14 168°; C12-S13-C14-C15 99°	1.1
3	C1-P2-C4-C5 70°; P2-C4-C5-F6 68°; C11-C12-S13-C14 57°; C12-S13-C14-C15 89°	5.1
4	C1-P2-C4-C5 -97°; P2-C4-C5-F6 173°; C11-C12-S13-C14 -60°; C12-S13-C14-C15 97°	8.7
5	C1-P2-C4-C5 155°; P2-C4-C5-F6 38°; C11-C12-S13-C14 -60°; C12-S13-C14-C15 97°	12.0